## Bond dissociation enthalpy by substituent (computed, gas phase, 298.15 K, ±0.6 kcal/mol)

substituent	molecule	product	bond dissociation enthalpy (kcal/mol)
ethyl	CCc1cccnc1CC#N	CCc1[c]ccnc1CC#N + [H]	112.2
aminomethyl	N#CCc1ncccc1CN	N#CCc1ncc[c]c1CN + [H]	112.3
methyl	Cc1cccnc1CC#N	Cc1[c]ccnc1CC#N + [H]	112.4
H	2-cyanomethylpyridine (N#CCc1ccccn1)	N#CCc1c[c]ccn1 + [H]	112.4
phenyl	N#CCc1ncccc1-c1ccccc1	N#CCc1ncc[c]c1-c1ccccc1 + [H]	112.7